## Reaction enthalpies from bond strengths, calculated (isolated molecules, 298.15 K, bond dissociation enthalpies in kJ/mol, ±2 kJ/mol)

CC(=O)OCC(=O)NCCl + methane (C) → methyl acetate (COC(C)=O) + CC(=O)NCCl
Broken: O-C in CC(=O)OCC(=O)NCCl 358, C-H in methane (C) 438
Formed: O-C in methyl acetate (COC(C)=O) 365, C-H in CC(=O)NCCl 414
ΔH = 796 - 779 = 17 kJ/mol

C=C(C)CC(=O)C=[N+]=[N-] + methane (C) → CC(=O)C=[N+]=[N-] + isobutene (C=C(C)C)
Broken: C-C in C=C(C)CC(=O)C=[N+]=[N-] 292, C-H in methane (C) 438
Formed: C-C in CC(=O)C=[N+]=[N-] 349, C-H in isobutene (C=C(C)C) 372
ΔH = 730 - 721 = 9 kJ/mol